Geometry and vibrations (calculated, gas phase, Å, at the energy minimum)

COC(C)(C)CC(C)(C)C, C9H20O:

30
C9H20O
C 1.2439 -1.2029 2.1222
H -2.9029 0.2684 0.9054
C -1.3254 -0.0340 -0.5289
H -1.6458 -0.8364 1.4654
H -1.9683 -2.1056 -0.6985
H 0.6029 -1.9357 1.6257
H 0.9678 -1.1624 3.1727
H 2.6245 -1.3640 -0.2252
C -1.8267 0.0846 0.9094
H 0.2347 -1.4930 -0.3803
H 0.4086 2.2381 0.5352
O 1.0678 0.1000 1.6179
H 1.2631 2.0697 -1.0092
H -1.1850 2.1345 -0.8140
H -3.1722 -0.9292 -1.2334
C 0.1635 -0.4270 -0.6159
H 2.8312 0.0562 -1.2446
C 1.2534 0.2807 0.2073
H 3.3902 0.0934 0.4330
H 2.1676 2.1937 0.5101
C -1.6281 1.2615 -1.2852
H -1.2616 1.2055 -2.3122
H 2.2811 -1.5367 2.0463
H -1.3377 0.8938 1.4463
C 2.6079 -0.2744 -0.2308
C -2.1054 -1.1568 -1.2196
H -1.7734 -1.2856 -2.2515
H -2.7070 1.4202 -1.3251
H 0.4623 -0.3480 -1.6665
C 1.2690 1.7914 0.0439

Harmonic vibrations (cm^-1): 53, 91, 116, 189, 216, 235, 251, 264, 278, 289, 302, 310, 325, 334, 370, 386, 408, 423, 464, 508, 574, 744, 778, 857, 886, 938, 942, 952, 955, 961, 1000, 1018, 1053, 1061, 1127, 1159, 1179, 1182, 1222, 1250, 1257, 1291, 1299, 1351, 1382, 1398, 1401, 1406, 1419, 1432, 1465, 1478, 1484, 1487, 1488, 1493, 1499, 1503, 1505, 1511, 1515, 1523, 1524, 1528, 3007, 3016, 3020, 3027, 3032, 3036, 3046, 3051, 3070, 3092, 3095, 3096, 3102, 3116, 3118, 3124, 3129, 3133, 3138, 3149
Zero-point energy: 174.2 kcal/mol
Entropy at 298.15 K (vibrations below 60 cm^-1 counted as 60): 451.1 J/(mol K)
Rotational constants (GHz): 1.812, 0.934, 0.830

C#CC/C=C/C=N\CCO, C8H11NO:

21
C8H11NO
C 2.7745 -1.4488 1.4795
H 3.4046 -2.0168 0.7973
H -2.9385 2.1371 -1.8070
C -1.5692 -0.2420 -3.4468
C -0.1775 0.6033 1.3225
H 1.0118 -1.4973 0.2450
C -2.0115 1.1128 -0.1935
N 0.9266 0.0710 1.6763
C -2.1183 0.3691 -2.5657
C -0.8352 0.5142 0.0208
H 2.0918 -0.1211 -0.0544
H -2.4817 1.6598 0.6172
C -2.7722 1.1053 -1.4882
H -3.7656 0.6843 -1.3157
H 2.3396 -2.1425 2.2059
H -0.6909 1.2035 2.0723
C 1.6589 -0.7562 0.7228
H 3.0018 0.0759 2.6025
H -0.3580 -0.0316 -0.7820
O 3.6031 -0.5042 2.1233
H -1.0942 -0.7758 -4.2320

Harmonic vibrations (cm^-1): 28, 50, 68, 127, 143, 178, 206, 274, 291, 322, 386, 473, 489, 512, 651, 651, 665, 667, 774, 850, 893, 914, 952, 968, 1008, 1031, 1053, 1106, 1112, 1155, 1230, 1240, 1265, 1275, 1336, 1364, 1380, 1389, 1416, 1441, 1467, 1468, 1515, 1671, 1705, 2182, 3013, 3014, 3034, 3064, 3069, 3100, 3105, 3150, 3195, 3462, 3781
Zero-point energy: 109.1 kcal/mol
Entropy at 298.15 K (vibrations below 60 cm^-1 counted as 60): 439.6 J/(mol K)
Rotational constants (GHz): 2.879, 0.492, 0.429